Computed heats of reaction (isolated molecules, 298.15 K, from a machine-learned potential, ±0.7 kcal/mol)

| reaction | ΔH (kcal/mol) | Gibbs energy of reaction (kcal/mol) |
| --- | --- | --- |
| CC(=O)c1nc2ccc(-c3ccccc3)cc2[nH]1 + methylamine (CN) -> CN=C(C)c1nc2ccc(-c3ccccc3)cc2[nH]1 + water (O) | -3.2 | -2.0 |
| CC(=O)c1nc2ccc(-c3ccccc3)cc2[nH]1 + chlorine (ClCl) -> CC(=O)c1nc2cc(Cl)c(-c3ccccc3)cc2[nH]1 + hydrogen chloride (Cl) | -26.1 | -25.8 |
| N#CCC(N)CC1CC1 + hydrogen ([H][H]) -> CCCCC(N)CC#N | -35.3 | -27.9 |
| N#CCC(N)CC1CC1 + hydrogen ([H][H]) -> CC(C)CC(N)CC#N | -36.9 | -29.3 |
| CS(=O)C1NC1CCO -> C=CC1NC1S(C)=O + water (O) | 9.8 | -1.8 |
| CS(=O)C1NC1CCO + methane (C) -> CCC1NC1S(C)=O + methanol (CO) | 6.9 | 4.3 |
| CC(C)C#Cc1ccsc1 + nitric acid (O[N+](=O)[O-]) -> CC(C)C#Cc1cscc1[N+](=O)[O-] + water (O) | -26.1 | -24.4 |
| CC(C)C#Cc1ccsc1 + nitric acid (O[N+](=O)[O-]) -> CC(C)C#Cc1csc([N+](=O)[O-])c1 + water (O) | -26.0 | -24.4 |
| CSC1C=CC=CC1=O + hydrogen peroxide (OO) -> CS(=O)C1C=CC=CC1=O + water (O) | -52.2 | -50.6 |
| CSC1C=CC=CC1=O + hydrogen bromide (Br) -> CSC1CC(Br)C=CC1=O | -11.3 | -0.3 |
| Clc1cccc(C=CCc2ccccc2)c1 + hydrogen bromide (Br) -> Clc1cccc(C(Br)CCc2ccccc2)c1 | -15.4 | -3.8 |
| Clc1cccc(C=CCc2ccccc2)c1 + water (O) -> OC(CCc1ccccc1)c1cccc(Cl)c1 | -8.5 | 3.2 |
| CS(=O)(=O)c1ccc(C(=O)O)o1 + chlorine (ClCl) -> O=C(O)c1ccc(S(=O)(=O)CCl)o1 + hydrogen chloride (Cl) | -22.6 | -21.8 |
| CS(=O)(=O)c1ccc(C(=O)O)o1 -> 2-methylsulfonylfuran (CS(=O)(=O)c1ccco1) + carbon dioxide (O=C=O) | -6.8 | -17.5 |